Electron affinities of radicals, computed (isolated molecules, 298.15 K, ±0.02 eV):

{"radical": "[NH]CC=NCC(F)(F)F", "anion": "[NH-]CC=NCC(F)(F)F", "electron_affinity_ev": 1.405}
{"radical": "NC(=O)[CH]C=NCS", "anion": "NC(=O)[CH-]C=NCS", "electron_affinity_ev": 2.517}
{"radical": "NC(=O)CC=NC[S]", "anion": "NC(=O)CC=NC[S-]", "electron_affinity_ev": 2.783}
{"radical": "[NH]C(=O)CC=NCS", "anion": "[NH-]C(=O)CC=NCS", "electron_affinity_ev": 3.206}